Calculated isomers (gas phase, 298.15 K)

C7H11NO (±0.19 kcal/mol):

isomer	ΔH relative to the lowest isomer listed (kcal/mol)
CC#CC/C(CO)=N\C	0.0
CC#CC/C(CO)=N/C	2.8

C11H14N4O5 (±0.9 kcal/mol):

isomer	ΔH relative to the lowest isomer listed (kcal/mol)
NC(=O)c1nnn(CC(=O)[C@H]2CCCOC2)c1C(=O)O	0.0
N#C[C@]1(C(=O)O[C@@H]2C[C@H]3CNCN[C@H]3O2)N[C@@H]1C(=O)O	26.4
CN(c1cc(C(N)=O)ccn1)[C@]1(O)CNO[C@@H]1C(=O)O	22.9

C7H13BrO (±0.4 kcal/mol):

isomer	ΔH relative to the lowest isomer listed (kcal/mol)
CC[C@]1(Br)CCCOC1	0.0
CO[C@H]1CCCC[C@@H]1Br	1.8